## Effects of one substituent, calculated (gas phase, 298.15 K, ±2 kJ/mol)

### Bond dissociation enthalpy

substituent     molecule             product                      bond dissociation enthalpy (kJ/mol)
propynyl        CC#CC=C=CCN(C)C      CC#C[C]=C=CCN(C)C + [H]      343.5
silyl           CN(C)CC=C=C[SiH3]    CN(C)CC=C=[C][SiH3] + [H]    349.1
2-hydroxyethyl  CN(C)CC=C=CCCO       CN(C)CC=C=[C]CCO + [H]       365.1
isopropyl       CC(C)C=C=CCN(C)C     CC(C)[C]=C=CCN(C)C + [H]     369.4
tert-butyl      CN(C)CC=C=CC(C)(C)C  CN(C)CC=C=[C]C(C)(C)C + [H]  372.1
H               C=C=CCN(C)C          [CH]=C=CCN(C)C + [H]         377.1

substituent        molecule                      product                                  bond dissociation enthalpy (kJ/mol)
H                  N#Cc1ccc(CCCBr)cc1            [CH2]c1ccc(C#N)cc1 + [CH2]CBr            316.8
formyl             N#Cc1ccc(CCC(Br)C=O)cc1       [CH2]c1ccc(C#N)cc1 + [CH2]C(Br)C=O       317.8
dimethylphosphino  CP(C)C(Br)CCc1ccc(C#N)cc1     [CH2]C(Br)P(C)C + [CH2]c1ccc(C#N)cc1     318.9
trifluoromethyl    N#Cc1ccc(CCC(Br)C(F)(F)F)cc1  [CH2]c1ccc(C#N)cc1 + [CH2]C(Br)C(F)(F)F  320.9
carbamoyl          N#Cc1ccc(CCC(Br)C(N)=O)cc1    [CH2]c1ccc(C#N)cc1 + [CH2]C(Br)C(N)=O    321.1
cyclobutyl         N#Cc1ccc(CCC(Br)C2CCC2)cc1    [CH2]c1ccc(C#N)cc1 + [CH2]C(Br)C1CCC1    326.9

### Hydrogenation of the C#C bond to C=C with [H][H]

substituent      molecule             product              reaction enthalpy (kJ/mol)
nitro            O=[N+]([O-])CC#CCBr  O=[N+]([O-])CC=CCBr  -192.4
cyano            N#CCC#CCBr           N#CCC=CCBr           -189.6
chloro           ClCC#CCBr            ClCC=CCBr            -187.4
fluoro           FCC#CCBr             FCC=CCBr             -186.9
bromo            BrCC#CCBr            BrCC=CCBr            -186.5
methylsulfonyl   CS(=O)(=O)CC#CCBr    CS(=O)(=O)CC=CCBr    -185.3
acetoxy          CC(=O)OCC#CCBr       CC(=O)OCC=CCBr       -185.2
mercapto         SCC#CCBr             SCC=CCBr             -184.4
trifluoromethyl  FC(F)(F)CC#CCBr      FC(F)(F)CC=CCBr      -183.4
carboxy          O=C(O)CC#CCBr        O=C(O)CC=CCBr        -183.2
methylthio       CSCC#CCBr            CSCC=CCBr            -183.0
methoxycarbonyl  COC(=O)CC#CCBr       COC(=O)CC=CCBr       -182.9
acetamido        CC(=O)NCC#CCBr       CC(=O)NCC=CCBr       -182.9
hydroxy          OCC#CCBr             OCC=CCBr             -182.6
methoxy          COCC#CCBr            COCC=CCBr            -180.8
phenyl           BrCC#CCc1ccccc1      BrCC=CCc1ccccc1      -179.8
formyl           O=CCC#CCBr           O=CCC=CCBr           -178.9
dimethylamino    CN(C)CC#CCBr         CN(C)CC=CCBr         -177.7
amino            NCC#CCBr             NCC=CCBr             -177.1
acetyl           CC(=O)CC#CCBr        CC(=O)CC=CCBr        -176.1
cyclopropyl      BrCC#CCC1CC1         BrCC=CCC1CC1         -173.7
hydroxymethyl    OCCC#CCBr            OCCC=CCBr            -173.6
vinyl            C=CCC#CCBr           C=CCC=CCBr           -173.6
methyl           CCC#CCBr             CCC=CCBr             -173.6
aminomethyl      NCCC#CCBr            NCCC=CCBr            -173.2
benzyl           BrCC#CCCc1ccccc1     BrCC=CCCc1ccccc1     -173.0
H                CC#CCBr              CC=CCBr              -172.8
carbamoyl        NC(=O)CC#CCBr        NC(=O)CC=CCBr        -172.7
isopropyl        CC(C)CC#CCBr         CC(C)CC=CCBr         -172.6
ethyl            CCCC#CCBr            CCCC=CCBr            -172.4
tert-butyl       CC(C)(C)CC#CCBr      CC(C)(C)CC=CCBr      -169.0